Computed vibrations (isolated molecules, harmonic):

OCC[C@@H]1O[C@@H]1B(O)O, C4H9BO4

Harmonic vibrations (cm^-1): 58, 77, 117, 146, 172, 252, 349, 370, 386, 423, 489, 544, 566, 667, 674, 769, 795, 888, 903, 930, 1020, 1032, 1039, 1057, 1097, 1135, 1153, 1215, 1245, 1277, 1305, 1358, 1384, 1420, 1434, 1460, 1480, 1492, 1518, 3008, 3045, 3098, 3112, 3116, 3131, 3810, 3829, 3857
Zero-point energy: 91.1 kcal/mol
Entropy at 298.15 K (vibrations below 60 cm^-1 counted as 60): 402.9 J/(mol K)
Rotational constants (GHz): 1.941, 1.440, 1.029

O=CCOCc1ccccc1, C9H10O2

Harmonic vibrations (cm^-1): 22, 42, 58, 92, 181, 190, 266, 352, 410, 445, 489, 531, 622, 628, 711, 753, 759, 830, 862, 929, 990, 992, 1009, 1016, 1020, 1049, 1085, 1110, 1113, 1157, 1174, 1197, 1237, 1251, 1285, 1334, 1358, 1367, 1400, 1418, 1486, 1493, 1502, 1533, 1635, 1655, 1790, 2956, 2997, 3008, 3040, 3102, 3170, 3179, 3188, 3199, 3209
Zero-point energy: 107.0 kcal/mol
Entropy at 298.15 K (vibrations below 60 cm^-1 counted as 60): 427.0 J/(mol K)
Rotational constants (GHz): 2.216, 0.547, 0.527

C#Cc1ccc2cc(OC(F)(F)F)nnc2c1CN, C12H8F3N3O

Harmonic vibrations (cm^-1): 18, 49, 56, 69, 92, 114, 144, 156, 188, 231, 263, 281, 320, 342, 377, 415, 418, 427, 448, 480, 505, 536, 556, 581, 606, 625, 636, 641, 667, 675, 714, 730, 759, 816, 818, 827, 851, 893, 908, 917, 975, 989, 1013, 1085, 1109, 1120, 1187, 1189, 1208, 1238, 1250, 1260, 1271, 1293, 1357, 1381, 1395, 1401, 1446, 1461, 1492, 1523, 1578, 1638, 1655, 1658, 2163, 3082, 3132, 3191, 3208, 3210, 3459, 3498, 3588
Zero-point energy: 117.0 kcal/mol
Entropy at 298.15 K (vibrations below 60 cm^-1 counted as 60): 537.6 J/(mol K)
Rotational constants (GHz): 1.019, 0.182, 0.161

C#CCC(=O)[C@@H](O)C(F)F, C6H6F2O2

Harmonic vibrations (cm^-1): 43, 63, 96, 116, 158, 231, 291, 311, 360, 404, 422, 482, 491, 570, 660, 661, 670, 780, 838, 938, 961, 1021, 1082, 1117, 1166, 1179, 1235, 1280, 1335, 1372, 1400, 1414, 1445, 1453, 1788, 2192, 3024, 3051, 3092, 3130, 3465, 3692
Zero-point energy: 70.7 kcal/mol
Entropy at 298.15 K (vibrations below 60 cm^-1 counted as 60): 420.9 J/(mol K)
Rotational constants (GHz): 2.110, 0.878, 0.717

N/C=C/C=C/C1CCC1, C8H13N

Harmonic vibrations (cm^-1): 49, 82, 115, 158, 168, 280, 298, 310, 369, 429, 474, 558, 634, 646, 782, 800, 816, 861, 912, 936, 939, 949, 992, 998, 1037, 1058, 1102, 1159, 1187, 1202, 1216, 1245, 1254, 1256, 1264, 1282, 1293, 1324, 1335, 1347, 1415, 1481, 1491, 1516, 1651, 1687, 1722, 3047, 3053, 3057, 3067, 3112, 3116, 3116, 3128, 3131, 3142, 3173, 3564, 3671
Zero-point energy: 122.2 kcal/mol
Entropy at 298.15 K (vibrations below 60 cm^-1 counted as 60): 405.4 J/(mol K)
Rotational constants (GHz): 8.028, 0.491, 0.483